## Acidities (computed, isolated molecules, 298.15 K, from a machine-learned potential, ±0.02 eV)

### CC(=O)c1nn[nH]n1

| ion formed | atom | deprotonation enthalpy (eV) |
| --- | --- | --- |
| CC(=O)c1nn[n-]n1 | N | 13.950 |
| [CH2-]C(=O)c1nn[nH]n1 | C | 15.511 |

### O=S(=O)(CO)NCO

| ion formed | atom | deprotonation enthalpy (eV) |
| --- | --- | --- |
| O=S(=O)(C[O-])NCO | O | 14.519 |
| O=S(=O)(CO)[N-]CO | N | 14.657 |
| O=S(=O)([CH-]O)NCO | C | 15.830 |

### COC(=O)CC(F)(F)F

| ion formed | atom | deprotonation enthalpy (eV) |
| --- | --- | --- |
| COC(=O)[CH-]C(F)(F)F | C | 15.254 |